**Tautomeric equilibria, computed (isolated molecules, 298.15 K, ±2 kJ/mol)**

| tautomer A | tautomer B | ΔH (A to B) (kJ/mol) | ΔG (A to B) (kJ/mol) |
| --- | --- | --- | --- |
| [N-]=[N+]=Cc1ccc(C(=N)O)cc1 | [N-]=[N+]=Cc1ccc(C(N)=O)cc1 | -47.3 | -48.3 |
| C=C(O)Oc1cnccc1OC | COc1ccncc1OC(C)=O | -105.9 | -107.6 |
| COCc1ccnc(O)c1 | COCc1cc[nH]c(=O)c1 | 0.8 | 0.1 |
| C=CC=CC=C(O)CN(C)C | C=CCC=CC(=O)CN(C)C | 3.3 | 1.3 |
| CC=CC=CC(=O)CN(C)C | C=CCC=CC(=O)CN(C)C | 31.5 | 33.4 |
| C=CC=CCC(=O)CN(C)C | C=CCC=CC(=O)CN(C)C | 10.9 | 12.1 |
| CC=CC=CC(O)=CN(C)C | C=CCC=CC(=O)CN(C)C | 14.4 | 15.2 |